## Geometry and vibrations (computed, gas phase, Å, at the energy minimum)

### NC(=O)/N=C/C=C/c1ccncc1, C9H9N3O

22
C9H9N3O
N -0.17 1.64 2.51
H 0.33 -2.14 -4.74
C 0.30 -3.45 -1.77
C 0.29 -2.18 -3.66
H 0.35 -4.44 -1.34
H -0.26 2.14 4.84
C 0.12 -1.07 -1.53
C -0.01 0.17 -0.76
C 0.17 -1.00 -2.92
H -0.24 2.44 0.61
H 0.12 -0.05 -3.43
O -0.40 3.98 2.29
N -0.35 3.00 4.34
C -0.16 1.55 1.23
C -0.02 0.26 0.58
H 0.07 -0.60 1.23
H -0.43 3.87 4.82
C -0.31 2.99 2.99
N 0.36 -3.39 -3.11
H -0.10 1.08 -1.34
C 0.18 -2.34 -0.95
H 0.14 -2.47 0.12

Harmonic vibrations (cm^-1): 23, 49, 60, 64, 169, 172, 219, 239, 262, 332, 355, 382, 480, 532, 535, 611, 623, 676, 685, 743, 775, 819, 856, 874, 894, 934, 979, 999, 1005, 1008, 1046, 1090, 1107, 1108, 1179, 1227, 1245, 1265, 1289, 1332, 1349, 1364, 1393, 1445, 1531, 1600, 1609, 1641, 1658, 1686, 1782, 3081, 3150, 3175, 3178, 3191, 3194, 3207, 3626, 3771
Zero-point energy: 107.0 kcal/mol
Entropy at 298.15 K (vibrations below 60 cm^-1 counted as 60): 460.9 J/(mol K)
Rotational constants (GHz): 3.627, 0.244, 0.229

### COC(=O)[C@@H](C#N)CN, C5H8N2O2

17
C5H8N2O2
H -1.16 -1.20 -0.33
C 0.32 0.32 -0.41
N -1.72 0.37 1.70
H 2.06 1.43 -2.05
H 1.07 0.97 -3.46
H 0.22 -0.37 2.25
H -1.07 -1.57 2.11
H -1.31 1.29 1.60
O 0.62 1.32 0.18
N 1.46 -2.88 0.15
C 0.70 -2.02 0.16
C -0.27 -0.92 0.24
O 0.46 0.15 -1.73
C -0.67 -0.64 1.69
C 1.05 1.26 -2.42
H 0.46 2.15 -2.27
H -2.22 0.35 2.58

Harmonic vibrations (cm^-1): 40, 103, 136, 144, 156, 196, 223, 292, 317, 367, 438, 487, 538, 621, 780, 850, 866, 971, 1003, 1033, 1082, 1138, 1184, 1187, 1218, 1265, 1272, 1347, 1376, 1431, 1481, 1498, 1505, 1507, 1658, 1802, 2296, 3033, 3071, 3085, 3111, 3157, 3190, 3522, 3610
Zero-point energy: 85.2 kcal/mol
Entropy at 298.15 K (vibrations below 60 cm^-1 counted as 60): 408.1 J/(mol K)
Rotational constants (GHz): 1.916, 1.415, 0.903

### O=C(O)[C@@H]1NCC[C@@]2(C(=O)Nc3cccnc3)C[C@@H]([N+](=O)[O-])[C@H]12, C14H16N4O5

39
C14H16N4O5
C 2.59 -1.93 -0.79
C -0.37 0.39 2.50
H -1.04 0.67 3.32
C 0.65 1.43 -1.42
N -3.28 2.52 -0.43
C 0.56 -3.10 -1.30
C 1.35 -3.97 -2.05
C 2.72 -3.76 -2.14
C -2.39 1.35 -0.19
H 3.11 -1.12 -0.29
O 1.97 1.25 -1.59
H 1.15 -0.33 0.50
H 0.08 -0.56 2.76
N 1.26 1.49 0.98
H 2.09 0.89 -2.48
H 1.55 1.26 3.01
H -2.35 0.78 -1.11
O -2.81 3.64 -0.29
C -0.77 -0.92 0.33
H -3.29 -0.41 0.89
H 3.34 -4.42 -2.72
H 0.89 -4.80 -2.58
H 0.40 3.10 -0.17
C -2.70 0.48 1.05
O -4.43 2.27 -0.75
H -3.10 1.10 1.86
H 2.14 1.99 0.94
O -1.62 -1.66 -0.14
C -1.05 1.66 0.46
H 0.32 2.45 2.65
N 0.57 -1.09 0.15
N 3.34 -2.76 -1.51
H -0.50 -3.23 -1.22
C 0.33 2.01 -0.06
O -0.17 1.22 -2.28
C -1.16 0.30 1.19
C 0.72 1.48 2.35
H -1.28 2.40 1.22
C 1.20 -2.05 -0.65

Harmonic vibrations (cm^-1): 23, 30, 36, 50, 68, 77, 92, 112, 126, 150, 192, 212, 225, 264, 277, 322, 331, 337, 360, 384, 414, 423, 464, 487, 495, 522, 538, 575, 587, 615, 639, 658, 661, 698, 722, 738, 762, 767, 800, 822, 830, 844, 851, 888, 900, 920, 927, 940, 959, 964, 998, 1006, 1010, 1031, 1038, 1047, 1064, 1094, 1120, 1132, 1139, 1152, 1170, 1179, 1207, 1212, 1225, 1230, 1251, 1260, 1264, 1289, 1305, 1317, 1330, 1343, 1356, 1362, 1368, 1392, 1414, 1418, 1447, 1458, 1469, 1485, 1495, 1519, 1525, 1600, 1601, 1635, 1651, 1733, 1818, 2998, 3003, 3056, 3064, 3086, 3099, 3112, 3148, 3165, 3182, 3196, 3205, 3256, 3315, 3564, 3755
Zero-point energy: 193.6 kcal/mol
Entropy at 298.15 K (vibrations below 60 cm^-1 counted as 60): 600.9 J/(mol K)
Rotational constants (GHz): 0.485, 0.182, 0.174

### O=C(O)[C@@H]1NCC[C@]2(C(=O)Nc3cccnc3)C[C@@H]([N+](=O)[O-])[C@@H]12, C14H16N4O5

39
C14H16N4O5
H -3.06 4.79 -0.54
C 0.37 -1.96 1.88
H 0.01 2.41 2.39
H 0.10 -1.89 2.94
C -2.10 2.90 -0.21
C -0.68 2.92 1.72
H -1.66 -1.74 -2.33
H 1.87 0.26 -0.14
C -1.80 4.83 1.19
H 1.90 -0.66 2.26
N 1.17 -0.76 1.57
H -0.89 -3.20 -1.62
C 0.58 -1.68 -2.13
H 0.95 -2.87 1.76
H -1.22 -3.07 0.92
O 0.16 -0.46 -4.04
C 1.80 -0.76 0.24
N -0.83 0.89 0.49
O 0.97 0.62 -2.33
H -2.01 5.86 1.44
N 0.57 -0.39 -2.89
N -0.96 4.19 2.01
H 4.59 -1.83 -0.87
H -0.13 0.53 1.15
C 0.87 -1.58 -0.64
H 1.18 -2.36 -2.74
O -2.01 0.28 -1.36
H -1.74 -1.50 1.52
H -2.53 2.40 -1.06
H 1.07 -2.63 -0.38
C -2.39 4.22 0.09
O 3.69 -1.50 -0.96
C 3.20 -1.33 0.28
C -1.22 2.22 0.63
C -0.92 -2.02 1.03
O 3.81 -1.59 1.28
C -1.21 0.01 -0.48
C -0.63 -1.41 -0.35
C -0.85 -2.12 -1.72

Harmonic vibrations (cm^-1): 27, 29, 47, 48, 54, 84, 97, 112, 123, 153, 178, 202, 218, 250, 272, 313, 328, 350, 364, 385, 414, 422, 456, 491, 518, 536, 552, 569, 598, 633, 644, 647, 675, 694, 721, 731, 754, 776, 811, 821, 830, 855, 868, 883, 911, 914, 920, 928, 951, 963, 974, 1006, 1020, 1035, 1038, 1061, 1069, 1070, 1134, 1137, 1142, 1163, 1174, 1182, 1203, 1211, 1229, 1241, 1245, 1253, 1260, 1283, 1295, 1321, 1332, 1347, 1358, 1363, 1375, 1388, 1405, 1410, 1441, 1448, 1474, 1491, 1499, 1519, 1527, 1604, 1610, 1636, 1656, 1731, 1814, 2999, 3014, 3053, 3074, 3092, 3101, 3114, 3140, 3146, 3181, 3181, 3204, 3257, 3308, 3525, 3762
Zero-point energy: 193.6 kcal/mol
Entropy at 298.15 K (vibrations below 60 cm^-1 counted as 60): 602.4 J/(mol K)
Rotational constants (GHz): 0.384, 0.201, 0.171

### COC/C=C\C(=O)CC(=O)OC, C8H12O4

24
C8H12O4
H -1.82 -2.15 -0.05
H 1.15 -0.22 -1.67
H -1.26 2.62 -1.35
C 2.10 3.43 0.55
C -1.48 -3.85 1.87
O 1.87 2.50 -1.89
O -0.49 -3.34 1.01
H -1.04 -1.36 1.31
H 2.85 2.65 0.50
C 0.30 -0.44 -1.04
C -0.87 -2.08 0.50
H -1.13 -4.82 2.22
C -0.46 1.93 -1.61
C 0.22 -1.62 -0.41
O 0.85 2.93 0.06
O -1.77 0.44 -0.29
H -2.43 -3.97 1.36
C 0.88 2.48 -1.20
H 1.91 3.72 1.58
H 1.02 -2.34 -0.55
H -0.43 1.76 -2.68
H -1.63 -3.19 2.74
C -0.74 0.61 -0.91
H 2.42 4.28 -0.04

Harmonic vibrations (cm^-1): 6, 22, 44, 83, 105, 116, 137, 153, 182, 238, 255, 287, 326, 351, 414, 451, 468, 591, 632, 704, 725, 835, 854, 881, 966, 984, 1008, 1049, 1057, 1064, 1137, 1173, 1186, 1189, 1207, 1217, 1222, 1251, 1255, 1285, 1330, 1375, 1453, 1463, 1477, 1480, 1488, 1497, 1500, 1508, 1517, 1671, 1742, 1797, 2992, 2998, 3023, 3054, 3068, 3084, 3143, 3151, 3157, 3170, 3185, 3189
Zero-point energy: 122.4 kcal/mol
Entropy at 298.15 K (vibrations below 60 cm^-1 counted as 60): 490.9 J/(mol K)
Rotational constants (GHz): 1.921, 0.367, 0.356

### O=C(O)c1nccnc1S, C5H4N2O2S

14
C5H4N2O2S
C 1.12 1.13 -1.55
O -1.48 -2.23 0.69
N 1.04 1.66 -0.34
C -1.02 -1.12 1.24
O -1.22 -0.85 2.40
C 0.37 0.98 0.60
C -0.23 -0.26 0.28
S 0.34 1.78 2.14
H -1.19 -2.22 -0.24
H 1.67 1.69 -2.30
H 0.59 -0.52 -2.86
C 0.53 -0.09 -1.87
H -0.38 0.83 2.76
N -0.14 -0.77 -0.95

Harmonic vibrations (cm^-1): 82, 113, 227, 233, 292, 376, 445, 448, 454, 521, 548, 644, 732, 733, 759, 826, 858, 879, 956, 990, 1076, 1108, 1180, 1194, 1256, 1292, 1382, 1444, 1461, 1583, 1589, 1806, 2641, 3189, 3210, 3599
Zero-point energy: 57.4 kcal/mol
Entropy at 298.15 K (vibrations below 60 cm^-1 counted as 60): 376.9 J/(mol K)
Rotational constants (GHz): 1.479, 1.285, 0.688